Geometry and vibrations (computed, gas phase, Å, at the energy minimum)

CC(=O)Oc1ccc([Si](C)(C)C)s1, C9H14O2SSi

Vibrational wavenumbers, cm⁻¹: 14, 27, 50, 56, 85, 104, 110, 153, 171, 173, 179, 187, 193, 231, 266, 308, 347, 377, 410, 520, 566, 576, 593, 639, 670, 678, 705, 706, 752, 760, 772, 773, 815, 863, 864, 869, 887, 910, 1006, 1024, 1071, 1082, 1198, 1232, 1238, 1288, 1290, 1297, 1338, 1409, 1456, 1459, 1461, 1469, 1469, 1477, 1480, 1483, 1487, 1584, 1837, 3026, 3027, 3029, 3068, 3108, 3110, 3112, 3115, 3116, 3117, 3143, 3186, 3203, 3231
Zero-point energy: 131.6 kcal/mol
Entropy at 298.15 K (vibrations below 60 cm^-1 counted as 60): 548.4 J/(mol K)
Rotational constants (GHz): 1.555, 0.290, 0.281

27
CC(=O)Oc1ccc([Si](C)(C)C)s1
H -0.462 -3.471 1.186
H -1.732 -0.912 -2.747
O 1.866 3.310 -0.820
H -2.084 0.605 1.280
S 1.191 -0.019 -0.047
H 4.596 3.176 0.622
C -1.043 0.619 0.991
C -0.480 -0.366 0.213
C 1.103 1.423 0.881
H -3.602 -0.965 -0.261
H -0.192 -1.767 -2.714
C -0.424 -3.402 0.099
C 2.524 3.134 0.162
H 3.970 4.645 -0.169
Si -1.308 -1.874 -0.506
C 3.762 3.872 0.562
O 2.226 2.183 1.110
H -0.874 -4.306 -0.316
C -3.078 -1.859 0.079
H -1.700 -2.677 -2.812
H 0.626 -3.386 -0.197
C -1.226 -1.800 -2.367
H -3.613 -2.726 -0.312
H -3.137 -1.895 1.167
C -0.143 1.648 1.379
H 3.625 4.309 1.548
H -0.392 2.503 1.988

CC(=O)NC[C@H](N)c1ccc(C)cc1, C11H16N2O

Vibrational wavenumbers, cm⁻¹: 18, 26, 37, 42, 49, 87, 95, 180, 195, 250, 298, 305, 330, 350, 409, 415, 427, 456, 499, 552, 567, 620, 649, 668, 717, 737, 824, 832, 861, 862, 903, 967, 985, 993, 1006, 1011, 1039, 1057, 1065, 1071, 1097, 1130, 1139, 1196, 1206, 1242, 1246, 1275, 1301, 1319, 1334, 1358, 1395, 1406, 1418, 1419, 1450, 1476, 1480, 1495, 1497, 1502, 1553, 1557, 1623, 1655, 1666, 1744, 3004, 3039, 3057, 3067, 3106, 3125, 3128, 3140, 3148, 3163, 3168, 3181, 3195, 3498, 3585, 3654
Zero-point energy: 161.4 kcal/mol
Entropy at 298.15 K (vibrations below 60 cm^-1 counted as 60): 518.5 J/(mol K)
Rotational constants (GHz): 1.100, 0.406, 0.328

30
CC(=O)NC[C@H](N)c1ccc(C)cc1
H -0.213 3.300 -0.030
H -1.105 0.242 -2.498
H -1.702 -2.153 -2.546
H -0.742 0.812 3.631
H -1.731 -4.322 -1.294
C -0.455 2.239 -0.070
N -0.598 1.771 1.288
O 1.048 3.097 2.089
H 1.572 1.619 -0.266
C -0.684 -4.173 -1.038
H -1.130 0.936 1.452
H 1.413 1.620 -2.728
H -1.401 2.113 -0.595
H 1.101 -2.915 0.588
C 0.611 -2.228 -0.090
H -0.084 -4.682 -1.794
C -0.626 -0.451 -1.819
C -0.956 -1.800 -1.845
H 0.986 3.061 -2.106
N 0.709 2.090 -2.173
H -0.492 -4.657 -0.083
H 1.695 -0.522 0.634
C 0.645 1.499 -0.838
H -0.103 2.297 4.364
C 0.332 0.028 -0.924
C 0.232 2.208 2.271
C 0.072 1.533 3.611
C 0.946 -0.878 -0.063
C -0.343 -2.711 -0.983
H 1.004 1.029 3.858